Calculated effects of one substituent (gas phase, 298.15 K, ±0.5 kcal/mol):

Bond dissociation enthalpy:

substituent: molecule, product, bond dissociation enthalpy (kcal/mol)
fluoro: O=CCOC(=O)NCF, O=[C]OCC=O + [NH]CF, 102.1
bromo: O=CCOC(=O)NCBr, O=[C]OCC=O + [NH]CBr, 102.5
nitro: O=CCOC(=O)NC[N+](=O)[O-], O=[C]OCC=O + [NH]C[N+](=O)[O-], 103.0
ethynyl: C#CCNC(=O)OCC=O, C#CC[NH] + O=[C]OCC=O, 103.1
cyano: N#CCNC(=O)OCC=O, N#CC[NH] + O=[C]OCC=O, 103.2
chloro: O=CCOC(=O)NCCl, O=[C]OCC=O + [NH]CCl, 103.3
methoxycarbonyl: COC(=O)CNC(=O)OCC=O, COC(=O)C[NH] + O=[C]OCC=O, 103.5
aminomethyl: NCCNC(=O)OCC=O, [NH]CCN + O=[C]OCC=O, 103.5
carboxy: O=CCOC(=O)NCC(=O)O, O=[C]OCC=O + [NH]CC(=O)O, 103.5
mercapto: O=CCOC(=O)NCS, O=[C]OCC=O + [NH]CS, 103.5
H: CNC(=O)OCC=O, C[NH] + O=[C]OCC=O, 103.6
hydroxymethyl: O=CCOC(=O)NCCO, O=[C]OCC=O + [NH]CCO, 103.6
carbamoyl: NC(=O)CNC(=O)OCC=O, [NH]CC(N)=O + O=[C]OCC=O, 103.7
methyl: CCNC(=O)OCC=O, CC[NH] + O=[C]OCC=O, 104.0
formyl: O=CCNC(=O)OCC=O, [NH]CC=O + O=[C]OCC=O, 104.1
cyclopropyl: O=CCOC(=O)NCC1CC1, O=[C]OCC=O + [NH]CC1CC1, 104.1
ethyl: CCCNC(=O)OCC=O, CCC[NH] + O=[C]OCC=O, 104.1
vinyl: C=CCNC(=O)OCC=O, C=CC[NH] + O=[C]OCC=O, 104.2
trifluoromethyl: O=CCOC(=O)NCC(F)(F)F, O=[C]OCC=O + [NH]CC(F)(F)F, 104.2
acetyl: CC(=O)CNC(=O)OCC=O, CC(=O)C[NH] + O=[C]OCC=O, 104.4
isopropyl: CC(C)CNC(=O)OCC=O, CC(C)C[NH] + O=[C]OCC=O, 104.5
dimethylamino: CN(C)CNC(=O)OCC=O, CN(C)C[NH] + O=[C]OCC=O, 104.5
tert-butyl: CC(C)(C)CNC(=O)OCC=O, CC(C)(C)C[NH] + O=[C]OCC=O, 104.5
amino: NCNC(=O)OCC=O, [NH]CN + O=[C]OCC=O, 104.6
benzyl: O=CCOC(=O)NCCc1ccccc1, O=[C]OCC=O + [NH]CCc1ccccc1, 104.7
hydroxy: O=CCOC(=O)NCO, O=[C]OCC=O + [NH]CO, 104.7
phenyl: O=CCOC(=O)NCc1ccccc1, O=[C]OCC=O + [NH]Cc1ccccc1, 104.9
methylthio: CSCNC(=O)OCC=O, CSC[NH] + O=[C]OCC=O, 104.9
methoxy: COCNC(=O)OCC=O, COC[NH] + O=[C]OCC=O, 105.4
acetoxy: CC(=O)OCNC(=O)OCC=O, CC(=O)OC[NH] + O=[C]OCC=O, 106.0
methylsulfonyl: CS(=O)(=O)CNC(=O)OCC=O, CS(=O)(=O)C[NH] + O=[C]OCC=O, 106.2
acetamido: CC(=O)NCNC(=O)OCC=O, CC(=O)NC[NH] + O=[C]OCC=O, 106.3

Hydrolysis of the C(=O)-O bond with O:

tert-butyl: CC(C)(C)CC(=O)OCB(O)O, CC(C)(C)CC(=O)O + OCB(O)O, 3.1
H: CC(=O)OCB(O)O, CC(=O)O + OCB(O)O, 3.5
vinyl: C=CCC(=O)OCB(O)O, C=CCC(=O)O + OCB(O)O, 4.0
trimethylsilyl: C[Si](C)(C)CC(=O)OCB(O)O, C[Si](C)(C)CC(=O)O + OCB(O)O, 4.5
4-aminophenyl: Nc1ccc(CC(=O)OCB(O)O)cc1, Nc1ccc(CC(=O)O)cc1 + OCB(O)O, 5.3
carbamoyl: NC(=O)CC(=O)OCB(O)O, NC(=O)CC(=O)O + OCB(O)O, 6.0
methoxymethyl: COCCC(=O)OCB(O)O, COCCC(=O)O + OCB(O)O, 6.8

Loss of carbon dioxide:

substituent: molecule, product, reaction enthalpy (kcal/mol)
methoxycarbonyl: COC(=O)CC(OC(C)=O)C(=O)O, COC(=O)CCOC(C)=O + O=C=O, -7.9
2-furyl: CC(=O)OC(Cc1ccco1)C(=O)O, CC(=O)OCCc1ccco1 + O=C=O, -7.4
4-chlorophenyl: CC(=O)OC(Cc1ccc(Cl)cc1)C(=O)O, CC(=O)OCCc1ccc(Cl)cc1 + O=C=O, -7.1
2-hydroxyethyl: CC(=O)OC(CCCO)C(=O)O, CC(=O)OCCCCO + O=C=O, -7.0
H: CC(=O)OC(C)C(=O)O, CCOC(C)=O + O=C=O, -6.9
dihydroxyboryl: CC(=O)OC(CB(O)O)C(=O)O, CC(=O)OCCB(O)O + O=C=O, -5.4